Bond dissociation enthalpy by substituent, computed (isolated molecules, 298.15 K, from a machine-learned potential, ±0.5 kcal/mol):

substituent,molecule,product,bond dissociation enthalpy (kcal/mol)
methoxycarbonyl,COC(=O)CC(=O)c1cccc(C)c1,COC(=O)CC(=O)c1c[c]cc(C)c1 + [H],112.6
tert-butyl,Cc1cccc(C(=O)CC(C)(C)C)c1,Cc1c[c]cc(C(=O)CC(C)(C)C)c1 + [H],112.6
H,CC(=O)c1cccc(C)c1,CC(=O)c1c[c]cc(C)c1 + [H],112.7
bromo,Cc1cccc(C(=O)CBr)c1,Cc1c[c]cc(C(=O)CBr)c1 + [H],112.8
hydroxymethyl,Cc1cccc(C(=O)CCO)c1,Cc1c[c]cc(C(=O)CCO)c1 + [H],112.8
vinyl,C=CCC(=O)c1cccc(C)c1,C=CCC(=O)c1c[c]cc(C)c1 + [H],112.7
mercapto,Cc1cccc(C(=O)CS)c1,Cc1c[c]cc(C(=O)CS)c1 + [H],112.7
acetyl,CC(=O)CC(=O)c1cccc(C)c1,CC(=O)CC(=O)c1c[c]cc(C)c1 + [H],112.6
methylthio,CSCC(=O)c1cccc(C)c1,CSCC(=O)c1c[c]cc(C)c1 + [H],112.6
carbamoyl,Cc1cccc(C(=O)CC(N)=O)c1,Cc1c[c]cc(C(=O)CC(N)=O)c1 + [H],112.7
acetoxy,CC(=O)OCC(=O)c1cccc(C)c1,CC(=O)OCC(=O)c1c[c]cc(C)c1 + [H],112.8
amino,Cc1cccc(C(=O)CN)c1,Cc1c[c]cc(C(=O)CN)c1 + [H],112.7
isopropyl,Cc1cccc(C(=O)CC(C)C)c1,Cc1c[c]cc(C(=O)CC(C)C)c1 + [H],112.6
hydroxy,Cc1cccc(C(=O)CO)c1,Cc1c[c]cc(C(=O)CO)c1 + [H],112.9
nitro,Cc1cccc(C(=O)C[N+](=O)[O-])c1,Cc1c[c]cc(C(=O)C[N+](=O)[O-])c1 + [H],113.2
benzyl,Cc1cccc(C(=O)CCc2ccccc2)c1,Cc1c[c]cc(C(=O)CCc2ccccc2)c1 + [H],112.5
ethyl,CCCC(=O)c1cccc(C)c1,CCCC(=O)c1c[c]cc(C)c1 + [H],112.6
acetamido,CC(=O)NCC(=O)c1cccc(C)c1,CC(=O)NCC(=O)c1c[c]cc(C)c1 + [H],112.8
dimethylamino,Cc1cccc(C(=O)CN(C)C)c1,Cc1c[c]cc(C(=O)CN(C)C)c1 + [H],112.5
trifluoromethyl,Cc1cccc(C(=O)CC(F)(F)F)c1,Cc1c[c]cc(C(=O)CC(F)(F)F)c1 + [H],113.0

substituent	molecule	product	bond dissociation enthalpy (kcal/mol)
benzyl	CN(C=O)CCc1ccccc1	CN([C]=O)CCc1ccccc1 + [H]	94.4
cyanomethyl	CN(C=O)CCC#N	CN([C]=O)CCC#N + [H]	95.4
allyl	C=CCCN(C)C=O	C=CCCN(C)[C]=O + [H]	94.6
2-hydroxyethyl	CN(C=O)CCCO	CN([C]=O)CCCO + [H]	95.7
isopropyl	CC(C)CN(C)C=O	CC(C)CN(C)[C]=O + [H]	94.1
trifluoromethoxy	CN(C=O)COC(F)(F)F	CN([C]=O)COC(F)(F)F + [H]	94.8
chloro	CN(C=O)CCl	CN([C]=O)CCl + [H]	94.9
aminomethyl	CN(C=O)CCN	CN([C]=O)CCN + [H]	94.2
methyl	CCN(C)C=O	CCN(C)[C]=O + [H]	94.2
bromo	CN(C=O)CBr	CN([C]=O)CBr + [H]	95.1
methylthio	CSCN(C)C=O	CSCN(C)[C]=O + [H]	94.4
ethynyl	C#CCN(C)C=O	C#CCN(C)[C]=O + [H]	94.2
carboxymethyl	CN(C=O)CCC(=O)O	CN([C]=O)CCC(=O)O + [H]	94.8
dimethylamino	CN(C)CN(C)C=O	CN(C)CN(C)[C]=O + [H]	94.2
dimethylphosphino	CN(C=O)CP(C)C	CN([C]=O)CP(C)C + [H]	94.5
H	CN(C)C=O (N,N-dimethylformamide)	CN(C)[C]=O + [H]	94.3
ethyl	CCCN(C)C=O	CCCN(C)[C]=O + [H]	94.1
carboxy	CN(C=O)CC(=O)O	CN([C]=O)CC(=O)O + [H]	95.3
acetyl	CC(=O)CN(C)C=O	CC(=O)CN(C)[C]=O + [H]	95.2
hydroxy	CN(C=O)CO	CN([C]=O)CO + [H]	95.1

substituent,molecule,product,bond dissociation enthalpy (kcal/mol)
H,Clc1ccc(C2=CC2)cc1,Clc1ccc(C2=C[CH]2)cc1 + [H],98.8
aminomethyl,NCC1C=C1c1ccc(Cl)cc1,NC[C]1C=C1c1ccc(Cl)cc1 + [H],97.6
difluoromethyl,FC(F)C1C=C1c1ccc(Cl)cc1,FC(F)[C]1C=C1c1ccc(Cl)cc1 + [H],100.3
isopropenyl,C=C(C)C1C=C1c1ccc(Cl)cc1,C=C(C)[C]1C=C1c1ccc(Cl)cc1 + [H],88.3
4-aminophenyl,Nc1ccc(C2C=C2c2ccc(Cl)cc2)cc1,Nc1ccc([C]2C=C2c2ccc(Cl)cc2)cc1 + [H],89.0
acetyl,CC(=O)C1C=C1c1ccc(Cl)cc1,CC(=O)[C]1C=C1c1ccc(Cl)cc1 + [H],90.7
hydroxymethyl,OCC1C=C1c1ccc(Cl)cc1,OC[C]1C=C1c1ccc(Cl)cc1 + [H],98.0
2-hydroxyethyl,OCCC1C=C1c1ccc(Cl)cc1,OCC[C]1C=C1c1ccc(Cl)cc1 + [H],97.2
phenyl,Clc1ccc(C2=CC2c2ccccc2)cc1,Clc1ccc(C2=C[C]2c2ccccc2)cc1 + [H],90.5